**Geometry (calculated, isolated molecules, Å, at the energy minimum)**

33
C15H17N
C 1.280 -0.602 -1.768
C 0.281 0.469 1.703
H -0.904 -2.152 -4.872
H 0.632 -1.489 0.998
C -2.103 -0.829 -2.983
C 0.094 1.834 1.463
C -0.888 -1.370 -2.868
C -0.108 2.257 3.823
C -0.079 -1.314 -1.603
H -1.556 -1.092 0.015
H -0.999 0.418 -0.713
C -0.303 3.174 4.908
H 0.046 -3.102 -3.721
H 1.921 0.891 -0.311
H 2.025 -1.233 -2.248
C 0.266 0.020 3.023
H 2.585 -0.697 0.002
N -0.459 3.914 5.785
H -2.650 -0.893 -3.913
C 1.695 -0.174 -0.344
C -0.237 -2.089 -4.015
H 0.408 -1.033 3.226
C -0.099 2.724 2.506
H 0.067 0.542 5.100
H 0.101 2.207 0.447
H 0.676 -1.582 -4.327
H -0.242 3.777 2.312
H -2.582 -0.317 -2.161
C 0.074 0.899 4.080
H 1.138 0.275 -2.402
C 0.485 -0.495 0.568
C -0.690 -0.587 -0.412
H 0.123 -2.349 -1.296
SMILES: C=C(C)[C@H]1CC[C@@H](c2ccc(C#N)cc2)C1